Distorted molecules, computed positions (Å) and forces (kcal/mol/Å, ±0.2). Atoms in the order of the SMILES, hydrogens last

O=C1NC(=O)[C@H](C2CC2)[C@@H]1C1CCC1

Energy above the relaxed shape: 9.1 kcal/mol

29
positions, forces
O -2.607 -1.203 1.817 -50.2 6.5 26.9
C -1.573 -1.353 1.277 58.8 -13.8 -27.0
N -0.623 -2.323 1.586 8.0 8.4 -22.1
C 0.472 -2.368 0.711 -5.1 7.9 18.9
O 1.440 -3.064 0.853 1.4 -7.1 0.0
C 0.216 -1.351 -0.369 -22.4 -21.9 -37.3
C 1.461 -0.687 -0.877 -14.5 5.6 11.9
C 2.288 -1.376 -1.905 17.7 38.7 15.0
C 1.507 -0.136 -2.257 -22.6 -20.4 -18.7
C -0.963 -0.518 0.168 -5.1 15.5 -0.2
C -0.564 0.835 0.789 16.3 -8.4 -45.0
C -1.620 1.709 1.372 -30.1 26.0 -6.5
C -0.928 2.964 0.802 34.6 -0.6 10.4
C -0.168 2.004 -0.214 -22.4 3.4 54.5
H -0.733 -2.976 2.317 -2.7 -15.1 18.1
H -0.185 -1.989 -1.238 9.7 18.1 23.6
H 1.963 -0.089 -0.140 7.9 0.0 4.8
H 3.337 -1.215 -1.798 12.4 -5.1 -0.1
H 2.000 -2.321 -2.241 -11.7 -25.7 -12.5
H 0.652 -0.320 -2.905 0.3 4.1 5.8
H 1.989 0.794 -2.448 10.6 7.8 0.0
H -1.755 -0.355 -0.573 6.4 2.3 0.4
H 0.231 0.681 1.486 15.7 -2.6 12.9
H -1.812 1.681 2.428 -0.8 -2.9 9.8
H -2.569 1.586 0.848 -1.2 -5.3 1.9
H -0.204 3.372 1.569 -17.3 -5.9 -21.7
H -1.531 3.773 0.378 2.6 -5.3 4.5
H -0.726 1.938 -1.107 -12.6 -5.2 -25.5
H 0.860 2.198 -0.414 16.1 1.1 -2.5

CO[C@H](N)C(=O)NCS(C)(=O)=O

Energy above the relaxed shape: 30.8 kcal/mol

24
positions, forces
C 2.803 1.220 1.554 76.0 39.0 -26.6
O 1.998 0.729 0.545 -21.2 -10.5 -13.7
C 1.412 -0.481 0.888 29.8 -9.9 72.7
N 2.508 -1.523 0.953 -59.2 -11.3 31.7
C 0.301 -0.778 -0.034 -48.2 -41.6 -34.7
O -0.345 -1.813 0.004 6.8 -22.1 24.7
N -0.027 0.088 -0.998 118.9 109.5 48.6
C -0.994 -0.004 -1.909 -105.5 -64.7 -26.2
S -2.575 0.826 -1.387 9.7 -18.2 36.4
C -3.117 -0.042 0.081 70.9 -60.4 -54.6
O -2.165 2.125 -0.924 -7.4 9.1 -15.2
O -3.568 0.541 -2.371 -3.4 14.5 -20.9
H 2.261 1.445 2.433 -13.9 1.4 24.1
H 3.240 2.182 1.129 -15.7 -23.5 16.5
H 3.710 0.586 1.749 -26.2 5.5 0.6
H 0.943 -0.422 2.005 22.3 -4.2 -55.6
H 2.055 -2.394 1.350 17.6 30.2 -13.1
H 2.745 -1.769 0.018 6.1 -3.5 -21.5
H 0.524 0.996 -0.908 -26.4 -36.3 -9.9
H -1.310 -1.093 -2.038 10.9 30.4 2.1
H -0.838 0.411 -2.874 12.6 12.4 -16.2
H -2.311 0.104 0.778 3.7 -11.3 10.4
H -3.972 0.351 0.435 -68.3 38.3 21.6
H -3.295 -1.108 -0.264 10.5 27.4 18.8

CC(C)(C)c1cnn[nH]1

Energy above the relaxed shape: 162.0 kcal/mol

20
positions, forces
C -0.298 -1.431 -1.101 -41.7 545.8 -365.5
C 0.348 -0.278 -0.309 -106.2 116.4 -128.8
C 0.477 1.072 -1.502 -51.1 32.7 71.9
C 1.646 -0.515 0.121 74.0 -121.5 -49.4
C -0.647 0.216 0.683 24.7 39.5 51.6
C -1.241 1.419 1.045 15.5 73.1 -1.7
N -1.889 1.433 2.326 29.2 -80.9 -92.4
N -1.829 0.183 2.619 35.4 -43.7 67.4
N -0.791 -0.504 1.819 -64.3 -13.8 0.5
H -1.346 -0.796 -1.478 56.7 -68.4 28.6
H 0.265 -1.565 -2.049 -6.1 -1.7 15.1
H -0.272 -2.081 -0.648 -14.9 -486.3 324.1
H 0.926 1.871 -0.785 -1.5 -28.8 -41.2
H 1.063 0.706 -2.317 15.7 1.6 -6.5
H -0.501 1.676 -1.945 46.9 -50.7 29.2
H 2.310 -0.942 -0.751 -26.0 29.8 27.4
H 1.537 -1.454 0.630 10.6 -16.7 26.8
H 2.222 0.083 0.690 31.2 59.5 41.6
H -1.035 2.445 0.711 -5.4 -19.9 -16.7
H -0.625 -1.541 1.785 -22.5 33.9 18.0

CC(=O)OCOCOCP(C)C

Energy above the relaxed shape: 130.7 kcal/mol

27
positions, forces
C -0.618 4.505 -0.272 -56.0 107.7 116.4
C -0.157 3.349 -0.806 77.2 -114.5 -60.8
O 0.994 3.291 -1.179 12.9 -18.5 -9.6
O -0.997 2.290 -0.909 -17.4 -13.4 8.0
C -0.457 0.957 -1.427 28.1 120.7 -106.5
O -1.381 0.056 -1.612 -61.9 -46.8 85.8
C -1.832 -0.441 -0.243 182.4 159.4 72.6
O -0.565 -1.045 0.497 -85.7 9.8 -63.9
C -0.402 -2.249 -0.227 -18.4 -28.8 -47.2
P 1.001 -3.249 0.401 25.7 56.7 11.5
C 2.267 -1.648 0.375 5.0 -245.7 -227.9
C 0.760 -3.142 2.278 -233.6 76.3 -125.5
H -1.367 4.938 -0.859 -30.9 13.8 -22.6
H -1.139 4.273 0.721 13.8 10.1 -26.9
H 0.134 5.322 -0.082 -11.0 -32.1 -8.0
H -0.082 1.223 -2.473 -9.8 -5.6 28.7
H 0.394 0.793 -0.897 43.9 -26.8 50.6
H -1.974 0.476 0.551 -8.9 -50.9 -59.4
H -2.542 -1.058 -0.441 -100.0 -93.7 -15.6
H -1.371 -2.825 -0.285 16.7 3.8 18.6
H -0.311 -2.090 -1.391 15.3 1.9 47.1
H 2.959 -2.168 0.843 93.2 -39.0 46.9
H 1.969 -0.932 0.805 -102.4 229.7 130.5
H 2.474 -1.591 -0.754 -0.5 11.0 43.8
H 0.300 -2.141 2.503 33.2 -17.9 5.8
H 1.521 -3.507 2.649 169.4 -67.6 99.2
H -0.137 -3.798 2.406 19.9 0.3 8.2

O=CN(CCc1ccccc1)Cc1cccs1

Energy above the relaxed shape: 6.8 kcal/mol

32
positions, forces
O 3.471 -0.907 0.799 -1.2 -0.9 -0.2
C 2.553 -1.150 0.039 2.5 3.4 3.3
N 1.478 -0.349 -0.147 -20.6 -14.5 -9.7
C 1.288 0.846 0.606 110.7 40.6 9.0
C 0.895 0.671 2.041 -19.5 -8.5 9.6
C -0.430 -0.038 2.067 -3.7 -2.6 9.1
C -0.495 -1.407 2.315 -0.6 -0.2 -0.3
C -1.705 -2.090 2.230 -0.1 0.2 -0.3
C -2.869 -1.407 1.897 0.3 0.2 0.0
C -2.818 -0.036 1.659 0.5 -0.2 0.2
C -1.607 0.641 1.746 -0.4 -0.2 -0.2
C 0.397 -0.732 -1.035 1.7 -6.1 -3.4
C 0.215 0.251 -2.156 0.1 0.2 0.3
C 1.172 0.810 -2.957 0.8 -0.5 0.4
C 0.633 1.711 -3.914 0.2 0.6 -0.7
C -0.726 1.823 -3.817 0.3 -0.3 0.1
S -1.346 0.840 -2.562 -0.2 0.2 0.1
H 2.517 -2.060 -0.580 0.0 1.1 -0.8
H 0.709 1.553 0.067 -21.4 7.4 -11.0
H 2.375 1.346 0.627 -48.6 -19.6 -0.2
H 1.644 0.091 2.576 1.3 0.0 -2.4
H 0.817 1.646 2.526 0.7 0.1 -2.7
H 0.412 -1.942 2.569 -0.1 0.1 0.1
H -1.739 -3.152 2.425 0.0 -0.4 0.0
H -3.810 -1.935 1.830 -0.2 -0.1 0.0
H -3.720 0.504 1.408 -0.3 0.2 -0.1
H -1.573 1.706 1.553 -0.1 0.0 0.1
H -0.534 -0.829 -0.474 0.0 -0.2 0.4
H 0.638 -1.719 -1.433 -0.9 -0.1 -0.8
H 2.225 0.590 -2.853 -0.5 0.2 -0.1
H 1.224 2.251 -4.638 -0.4 -0.2 0.4
H -1.388 2.429 -4.411 -0.2 0.0 -0.2

C=C[C@H](OC/C=C\C(F)(F)F)C(F)F

Energy above the relaxed shape: 85.2 kcal/mol

23
positions, forces
C 1.363 -1.644 1.897 -16.1 149.8 -62.6
C 1.106 -0.255 1.851 -3.2 -150.6 88.9
C 0.993 0.424 0.641 -38.0 105.3 -31.9
O 1.306 -0.314 -0.450 -43.8 -38.0 -58.5
C 0.074 -0.801 -0.992 84.3 -23.0 -141.6
C -0.723 0.188 -1.756 111.1 12.0 -11.0
C -1.955 0.472 -1.636 -115.3 102.6 -80.3
C -3.007 -0.182 -0.936 57.0 -78.3 121.2
F -2.835 -1.594 -1.122 -42.6 54.2 -4.7
F -4.232 0.283 -0.899 19.2 -21.3 -21.4
F -2.513 -0.090 0.440 -34.0 -1.8 -27.7
C 2.081 1.397 0.521 83.7 69.5 117.2
F 2.139 2.201 1.777 -12.8 -25.8 -14.8
F 1.946 2.365 -0.320 -12.7 15.0 -59.0
H 1.317 -2.166 2.719 -3.8 -50.9 105.2
H 1.599 -2.195 1.065 10.5 -20.8 -48.6
H 0.845 0.144 2.823 0.8 14.3 -9.4
H -0.080 1.069 0.541 61.3 -38.8 5.9
H -0.426 -1.318 -0.332 -63.9 -54.1 86.8
H 0.387 -1.615 -1.808 -9.5 36.1 37.7
H -0.114 0.820 -2.456 -14.0 -13.2 20.2
H -2.401 1.369 -2.203 23.3 -32.1 12.3
H 3.170 1.054 0.608 -41.6 -10.1 -23.8